Calculated conformers (gas phase, atoms numbered as in the SMILES, hydrogens last, from a machine-learned potential, ±0.1 kcal/mol)

NS(=O)(=O)[C@H]1CC[C@H](/N=C/c2ccccn2)S1

conformer: shape | relative energy (kcal/mol)
1: H18-N1-S2-O3 117°; N1-S2-C5-C6 -172°; C7-C8-N9-C10 133°; N9-C10-C11-C12 -3° | 0.00
2: H18-N1-S2-O3 -141°; N1-S2-C5-C6 -172°; C7-C8-N9-C10 -110°; N9-C10-C11-C12 3° | 0.02
3: H18-N1-S2-O3 -133°; N1-S2-C5-C6 69°; C7-C8-N9-C10 136°; N9-C10-C11-C12 -2° | 1.29
4: H18-N1-S2-O3 -16°; N1-S2-C5-C6 -174°; C7-C8-N9-C10 132°; N9-C10-C11-C12 -2° | 2.37

NS(=O)(=O)[C@H]1CC[C@H](/N=C\c2ccccn2)S1

1: H18-N1-S2-O3 23°; N1-S2-C5-C6 -60°; C7-C8-N9-C10 170°; N9-C10-C11-C12 -177° | 0.00
2: H18-N1-S2-O3 -132°; N1-S2-C5-C6 67°; C7-C8-N9-C10 169°; N9-C10-C11-C12 -175° | 0.34
3: H18-N1-S2-O3 -7°; N1-S2-C5-C6 68°; C7-C8-N9-C10 165°; N9-C10-C11-C12 -168° | 0.36
4: H18-N1-S2-O3 113°; N1-S2-C5-C6 -171°; C7-C8-N9-C10 104°; N9-C10-C11-C12 157° | 1.44

NS(=O)(=O)[C@H]1CC[C@@H](/N=C/c2ccccn2)S1

1: H18-N1-S2-O3 -175°; N1-S2-C5-C6 -67°; C7-C8-N9-C10 -135°; N9-C10-C11-C12 -1° | 0.00
2: H18-N1-S2-O3 -173°; N1-S2-C5-C6 -67°; C7-C8-N9-C10 -132°; N9-C10-C11-C12 -1° | 0.00
3: H18-N1-S2-O3 -14°; N1-S2-C5-C6 -174°; C7-C8-N9-C10 -136°; N9-C10-C11-C12 8° | 1.25

NS(=O)(=O)[C@H]1CC[C@@H](/N=C\c2ccccn2)S1

1: H18-N1-S2-O3 -173°; N1-S2-C5-C6 -66°; C7-C8-N9-C10 -165°; N9-C10-C11-C12 172° | 0.00
2: H18-N1-S2-O3 18°; N1-S2-C5-C6 -60°; C7-C8-N9-C10 -173°; N9-C10-C11-C12 180° | 1.09
3: H18-N1-S2-O3 -16°; N1-S2-C5-C6 -174°; C7-C8-N9-C10 180°; N9-C10-C11-C12 -170° | 1.46
4: H18-N1-S2-O3 131°; N1-S2-C5-C6 63°; C7-C8-N9-C10 176°; N9-C10-C11-C12 -164° | 2.22
5: H18-N1-S2-O3 -54°; N1-S2-C5-C6 -166°; C7-C8-N9-C10 -94°; N9-C10-C11-C12 -167° | 3.48

NS(=O)(=O)[C@H]1CC[C@H](/N=N/[C@H]2CO2)S[C@H]1NC(=O)c1ccc[nH]1

1: H24-N1-S2-O3 -158°; N1-S2-C5-C6 -178°; C7-C8-N9-N10 115°; N9-N10-C11-C12 144°; S14-C15-N16-C17 -134°; S2 on C5 equatorial; N9 on C8 equatorial; N16 on C15 axial; hydrogen bond N1-H···O18 1.97 Å | 0.00
2: H24-N1-S2-O3 22°; N1-S2-C5-C6 -67°; C7-C8-N9-N10 -123°; N9-N10-C11-C12 148°; S14-C15-N16-C17 -132°; S2 on C5 equatorial; N9 on C8 equatorial; N16 on C15 axial; hydrogen bond N1-H···O18 2.08 Å | 2.89
3: H24-N1-S2-O3 -1°; N1-S2-C5-C6 67°; C7-C8-N9-N10 119°; N9-N10-C11-C12 146°; S14-C15-N16-C17 -78°; S2 on C5 equatorial; N9 on C8 equatorial; N16 on C15 axial; hydrogen bond N16-H···O4 2.25 Å | 3.16
4: H24-N1-S2-O3 -29°; N1-S2-C5-C6 -177°; C7-C8-N9-N10 123°; N9-N10-C11-C12 148°; S14-C15-N16-C17 -130°; S2 on C5 equatorial; N9 on C8 equatorial; N16 on C15 axial; hydrogen bond N1-H···O18 2.04 Å; hydrogen bond N23-H···O3 2.21 Å | 3.88
5: H24-N1-S2-O3 -135°; N1-S2-C5-C6 -172°; C7-C8-N9-N10 125°; N9-N10-C11-C12 -59°; S14-C15-N16-C17 -81°; S2 on C5 equatorial; N9 on C8 equatorial; N16 on C15 axial; hydrogen bond N16-H···O4 2.19 Å | 4.02

NS(=O)(=O)[C@H]1CC[C@H](/N=N/[C@H]2CO2)S[C@@H]1NC(=O)c1ccc[nH]1

1: H24-N1-S2-O3 -117°; N1-S2-C5-C6 -179°; C7-C8-N9-N10 114°; N9-N10-C11-C12 149°; S14-C15-N16-C17 156°; S2 on C5 axial; N9 on C8 axial; N16 on C15 axial; hydrogen bond N16-H···N9 2.26 Å | 0.00
2: H24-N1-S2-O3 16°; N1-S2-C5-C6 -177°; C7-C8-N9-N10 123°; N9-N10-C11-C12 -76°; S14-C15-N16-C17 157°; S2 on C5 axial; N9 on C8 axial; N16 on C15 axial; hydrogen bond N16-H···N9 2.12 Å; hydrogen bond N23-H···O13 1.98 Å | 0.30
3: H24-N1-S2-O3 -104°; N1-S2-C5-C6 -51°; C7-C8-N9-N10 113°; N9-N10-C11-C12 149°; S14-C15-N16-C17 160°; S2 on C5 axial; N9 on C8 axial; N16 on C15 axial; hydrogen bond N16-H···N9 2.18 Å | 0.96
4: H24-N1-S2-O3 -103°; N1-S2-C5-C6 -70°; C7-C8-N9-N10 128°; N9-N10-C11-C12 -58°; S14-C15-N16-C17 139°; hydrogen bond N1-H···O18 1.95 Å | 2.23
5: H24-N1-S2-O3 10°; N1-S2-C5-C6 -178°; C7-C8-N9-N10 112°; N9-N10-C11-C12 30°; S14-C15-N16-C17 157°; S2 on C5 axial; N9 on C8 axial; N16 on C15 axial; hydrogen bond N16-H···N9 2.21 Å | 2.62